Calculated conformers (isolated molecules, atoms numbered as in the SMILES, hydrogens last, from a machine-learned potential, ±0.1 kcal/mol):

**C[C@H](CCF)OC(=O)Cc1ccncc1**

| conformer | shape | energy above the lowest (kcal/mol) |
| --- | --- | --- |
| 1 | C1-C2-C3-C4 -178°; C2-C3-C4-F5 74°; C1-C2-O6-C7 -146°; C2-O6-C7-O8 6°; O6-C7-C9-C10 171° | 0.00 |
| 2 | C1-C2-C3-C4 61°; C2-C3-C4-F5 58°; C1-C2-O6-C7 -84°; C2-O6-C7-O8 2°; O6-C7-C9-C10 74° | 0.33 |
| 3 | C1-C2-C3-C4 -58°; C2-C3-C4-F5 76°; C1-C2-O6-C7 -79°; C2-O6-C7-O8 -5°; O6-C7-C9-C10 -81° | 0.39 |
| 4 | C1-C2-C3-C4 -57°; C2-C3-C4-F5 77°; C1-C2-O6-C7 -77°; C2-O6-C7-O8 -4°; O6-C7-C9-C10 -67° | 0.48 |
| 5 | C1-C2-C3-C4 59°; C2-C3-C4-F5 57°; C1-C2-O6-C7 -153°; C2-O6-C7-O8 -3°; O6-C7-C9-C10 -80° | 0.55 |

**C[C@H](CCN)OC(=O)CC1CC1**

| conformer | shape | energy above the lowest (kcal/mol) |
| --- | --- | --- |
| 1 | C1-C2-C3-C4 177°; C2-C3-C4-N5 -63°; C3-C4-N5-H21 80°; C1-C2-O6-C7 -140°; C2-O6-C7-O8 1°; hydrogen bond N5-H···O8 2.20 Å | 0.00 |
| 2 | C1-C2-C3-C4 176°; C2-C3-C4-N5 -64°; C3-C4-N5-H21 171°; C1-C2-O6-C7 -80°; C2-O6-C7-O8 -1° | 1.66 |
| 3 | C1-C2-C3-C4 177°; C2-C3-C4-N5 -180°; C3-C4-N5-H21 -60°; C1-C2-O6-C7 -85°; C2-O6-C7-O8 2° | 1.81 |
| 4 | C1-C2-C3-C4 60°; C2-C3-C4-N5 56°; C3-C4-N5-H21 -179°; C1-C2-O6-C7 -79°; C2-O6-C7-O8 -1° | 2.29 |
| 5 | C1-C2-C3-C4 66°; C2-C3-C4-N5 175°; C3-C4-N5-H21 179°; C1-C2-O6-C7 -158°; C2-O6-C7-O8 3° | 2.38 |

**C[C@H](CCN)OC(=O)CC1CCC1**

| conformer | shape | energy above the lowest (kcal/mol) |
| --- | --- | --- |
| 1 | C1-C2-C3-C4 178°; C2-C3-C4-N5 -62°; C3-C4-N5-H22 79°; C1-C2-O6-C7 -137°; C2-O6-C7-O8 2°; hydrogen bond N5-H···O8 2.21 Å | 0.00 |
| 2 | C1-C2-C3-C4 178°; C2-C3-C4-N5 -63°; C3-C4-N5-H22 80°; C1-C2-O6-C7 -138°; C2-O6-C7-O8 2°; hydrogen bond N5-H···O8 2.21 Å | 0.97 |
| 3 | C1-C2-C3-C4 176°; C2-C3-C4-N5 -178°; C3-C4-N5-H22 -65°; C1-C2-O6-C7 -81°; C2-O6-C7-O8 -1° | 2.09 |
| 4 | C1-C2-C3-C4 178°; C2-C3-C4-N5 -180°; C3-C4-N5-H22 -60°; C1-C2-O6-C7 -131°; C2-O6-C7-O8 0° | 2.65 |
| 5 | C1-C2-C3-C4 66°; C2-C3-C4-N5 177°; C3-C4-N5-H22 -64°; C1-C2-O6-C7 -80°; C2-O6-C7-O8 -1° | 2.79 |